Calculated isomers of C9H15NO2 (gas phase, 298.15 K, ±0.9 kJ/mol)

isomer: relative enthalpy (kJ/mol)
C=C/C=C(/COC)C(=O)N(C)C: 0
C=C/C=C(\COC)C(=O)N(C)C: 7